Calculated conformers (isolated molecules, atoms numbered as in the SMILES, hydrogens last, ±0.4 kJ/mol):

C[C@@]1(Cl)OCC[C@H]([N+](=O)[O-])[C@H]1Cl

conformer  shape                                                                                                relative energy (kJ/mol)
1          C6-C7-N8-O9 -179°; C1 on C2 equatorial; Cl3 on C2 axial; N8 on C7 axial; Cl12 on C11 axial           0.0
2          C6-C7-N8-O9 102°; C1 on C2 axial; Cl3 on C2 equatorial; N8 on C7 equatorial; Cl12 on C11 equatorial  15.3
3          C6-C7-N8-O9 -65°                                                                                     17.2
4          C6-C7-N8-O9 95°                                                                                      18.1

C[C@@]1(Cl)SCCSC[C@@H]1[C@](OC=O)(C(=O)O)c1nnns1

conformer  shape                                                                                                                                     relative energy (kJ/mol)
1          C8-C9-C10-O11 46°; C9-C10-O11-C12 -174°; C10-O11-C12-O13 3°; C9-C10-C14-O15 -105°; C10-C14-O16-H33 -178°                                  0.0
2          C8-C9-C10-O11 165°; C9-C10-O11-C12 -164°; C10-O11-C12-O13 -7°; C9-C10-C14-O15 72°; C10-C14-O16-H33 -2°; hydrogen bond O16-H···N18 1.82 Å  8.8
3          C8-C9-C10-O11 -174°; C9-C10-O11-C12 -74°; C10-O11-C12-O13 2°; C9-C10-C14-O15 173°; C10-C14-O16-H33 179°                                   15.8
4          C8-C9-C10-O11 -86°; C9-C10-O11-C12 70°; C10-O11-C12-O13 -3°; C9-C10-C14-O15 -42°; C10-C14-O16-H33 -3°                                     16.7
5          C8-C9-C10-O11 -86°; C9-C10-O11-C12 71°; C10-O11-C12-O13 -2°; C9-C10-C14-O15 -43°; C10-C14-O16-H33 175°                                    20.4

C[C@@]1(Cl)SCCSC[C@H]1[C@@](OC=O)(C(=O)O)c1nnns1

conformer  shape                                                                                                     relative energy (kJ/mol)
1          C8-C9-C10-O11 -28°; C9-C10-O11-C12 -176°; C10-O11-C12-O13 -2°; C9-C10-C14-O15 102°; C10-C14-O16-H33 19°   0.0
2          C8-C9-C10-O11 55°; C9-C10-O11-C12 -177°; C10-O11-C12-O13 -1°; C9-C10-C14-O15 -99°; C10-C14-O16-H33 -176°  0.4
3          C8-C9-C10-O11 -164°; C9-C10-O11-C12 171°; C10-O11-C12-O13 -4°; C9-C10-C14-O15 100°; C10-C14-O16-H33 179°  9.1
4          C8-C9-C10-O11 -45°; C9-C10-O11-C12 175°; C10-O11-C12-O13 -3°; C9-C10-C14-O15 101°; C10-C14-O16-H33 179°   13.5

C[C@@]1(Cl)SCCSC[C@H]1[C@](OC=O)(C(=O)O)c1nnns1

conformer  shape                                                                                                                                      relative energy (kJ/mol)
1          C8-C9-C10-O11 53°; C9-C10-O11-C12 -174°; C10-O11-C12-O13 4°; C9-C10-C14-O15 -82°; C10-C14-O16-H33 -178°                                    0.0
2          C8-C9-C10-O11 57°; C9-C10-O11-C12 -169°; C10-O11-C12-O13 -11°; C9-C10-C14-O15 94°; C10-C14-O16-H33 -15°; hydrogen bond O16-H···N18 1.78 Å  8.2
3          C8-C9-C10-O11 -18°; C9-C10-O11-C12 -75°; C10-O11-C12-O13 4°; C9-C10-C14-O15 -15°; C10-C14-O16-H33 179°                                     20.4
4          C8-C9-C10-O11 83°; C9-C10-O11-C12 -84°; C10-O11-C12-O13 -3°; C9-C10-C14-O15 -22°; C10-C14-O16-H33 176°                                     30.2
5          C8-C9-C10-O11 -30°; C9-C10-O11-C12 -162°; C10-O11-C12-O13 -1°; C9-C10-C14-O15 57°; C10-C14-O16-H33 -178°                                   34.6

C[C@@]1(F)C[C@@H]([C@](F)(C#N)N[C@H]2CC[C@H](C(=O)O)C2)S[C@]1(Cl)C#N

conformer  shape                                                                                                  relative energy (kJ/mol)
1          C4-C5-C6-F7 50°; C5-C6-N10-C11 176°; C6-N10-C11-C12 75°; C13-C14-C15-O16 108°; C14-C15-O17-H37 179°    0.0
2          C4-C5-C6-F7 50°; C5-C6-N10-C11 179°; C6-N10-C11-C12 157°; C13-C14-C15-O16 -99°; C14-C15-O17-H37 -177°  1.2
3          C4-C5-C6-F7 57°; C5-C6-N10-C11 168°; C6-N10-C11-C12 73°; C13-C14-C15-O16 -104°; C14-C15-O17-H37 -177°  6.0
4          C4-C5-C6-F7 66°; C5-C6-N10-C11 -60°; C6-N10-C11-C12 177°; C13-C14-C15-O16 -95°; C14-C15-O17-H37 -177°  7.0
5          C4-C5-C6-F7 57°; C5-C6-N10-C11 63°; C6-N10-C11-C12 142°; C13-C14-C15-O16 -103°; C14-C15-O17-H37 -178°  7.8

C[C@@]1(F)C[C@H]([C@@](F)(C#N)N[C@@H]2CC[C@@H](C(=O)O)C2)S[C@]1(Cl)C#N

conformer  shape                                                                                                    relative energy (kJ/mol)
1          C4-C5-C6-F7 67°; C5-C6-N10-C11 -156°; C6-N10-C11-C12 -67°; C13-C14-C15-O16 93°; C14-C15-O17-H37 177°     0.0
2          C4-C5-C6-F7 58°; C5-C6-N10-C11 176°; C6-N10-C11-C12 -79°; C13-C14-C15-O16 104°; C14-C15-O17-H37 177°     6.0
3          C4-C5-C6-F7 -176°; C5-C6-N10-C11 51°; C6-N10-C11-C12 178°; C13-C14-C15-O16 101°; C14-C15-O17-H37 178°    8.8
4          C4-C5-C6-F7 -173°; C5-C6-N10-C11 -174°; C6-N10-C11-C12 -64°; C13-C14-C15-O16 104°; C14-C15-O17-H37 177°  12.7